**Dissociation curves, computed (isolated molecules, molecules kept rigid in the shapes that they have in contact, zero with the same shapes far apart, ±0.1 kcal/mol)**

CCC(=O)Br and F, O···H:

distance (Å): interaction energy (kcal/mol)
1.40: -0.9
1.60: -5.6
1.80: -6.6
2.00: -6.1
2.20: -5.2
2.50: -3.9
2.80: -2.8
3.30: -1.6
3.80: -1.0
4.80: -0.4
5.80: -0.2
7.80: -0.1

CO/C=C/C=O and CC#N, O···C:

2.94: -4.0
3.14: -6.9
3.34: -7.5
3.54: -7.2
3.74: -6.4
4.04: -5.2
4.34: -4.2
4.84: -2.9
5.34: -2.1
6.34: -1.1
7.34: -0.7
9.34: -0.3

CC(=O)S and O=c1cccc[nH]1, O···H:

1.50: -4.0
1.70: -9.0
1.90: -10.1
2.10: -9.5
2.30: -8.3
2.60: -6.4
2.90: -4.8
3.40: -3.1
3.90: -2.0
4.90: -1.0
5.90: -0.5
7.90: -0.2

C=C and CC(C)=O, C···C:

3.05: -1.3
3.25: -2.5
3.45: -2.7
3.65: -2.6
3.85: -2.3
4.15: -1.7
4.45: -1.3
4.95: -0.8
5.45: -0.5
6.45: -0.2
7.45: -0.1
9.45: 0.0